# Heats of reaction (computed, isolated molecules, 298.15 K, machine-learned potential, ±0.03 eV)

reaction	reaction enthalpy (eV)	ΔG (eV)
C1CCC2CCNCCC2CSC1 + OO (hydrogen peroxide) -> O=S1CCCCC2CCNCCC2C1 + O (water)	-2.262	-2.194
C1CCC2CCNCCC2CSC1 + ClCl (chlorine) -> ClC1SCCCCC2CCNCCC21 + Cl (hydrogen chloride)	-1.295	-1.272
CC(=N)NC(C)=O + C (methane) -> CC (ethane) + CC(=N)NC=O	0.385	0.381
CC(=N)NC(C)=O + ClCl (chlorine) -> CC(=O)NC(=N)CCl + Cl (hydrogen chloride)	-1.146	-1.112
COC(=O)c1ccc(NC(C)=O)nc1 + ClCl (chlorine) -> COC(=O)c1ccc(NC(=O)CCl)nc1 + Cl (hydrogen chloride)	-1.128	-1.077
COC(=O)c1ccc(NC(C)=O)nc1 + ClCl (chlorine) -> CC(=O)Nc1ccc(C(=O)OCCl)cn1 + Cl (hydrogen chloride)	-1.156	-1.135